**Reaction enthalpies from bond strengths (computed, isolated molecules, 298.15 K, bond dissociation enthalpies in kJ/mol, ±2 kJ/mol)**

CP(C)C1CCNS1 + C → CC1CCNS1 + CPC
Broken: C-P in CP(C)C1CCNS1 274.3, C-H in C 438.0
Formed: C-C in CC1CCNS1 341.7, P-H in CPC 335.3
ΔH = 712.3 - 677.0 = 35.3 kJ/mol